A relaxed molecule: calculated positions (Å); atoms in the order of the SMILES, hydrogens last

OCCS

atom x y z
O1 -0.382 -1.047 1.333
C2 0.401 0.001 0.808
C3 -0.289 0.717 -0.337
S4 -0.683 -0.402 -1.712
H5 -0.633 -1.604 0.589
H6 1.379 -0.366 0.473
H7 0.569 0.700 1.626
H8 -1.252 1.103 -0.007
H9 0.310 1.549 -0.702
H10 0.581 -0.650 -2.072